## Conformers (calculated, gas phase, atoms numbered as in the SMILES, hydrogens last, from a machine-learned potential, ±0.1 kcal/mol)

### CC(=O)O[C@H]1CCC=C[C@H]1c1ccc(C#N)cc1

conformer: shape, energy above the lowest (kcal/mol)
1: C1-C2-O4-C5 179°; C2-O4-C5-C6 163°; C9-C10-C11-C12 -143°, 0.00
2: C1-C2-O4-C5 177°; C2-O4-C5-C6 138°; C9-C10-C11-C12 -146°, 0.64
3: C1-C2-O4-C5 178°; C2-O4-C5-C6 88°; C9-C10-C11-C12 -147°, 0.86
4: C1-C2-O4-C5 -179°; C2-O4-C5-C6 80°; C9-C10-C11-C12 33°, 0.98

### CC(=O)O[C@H]1CCC=C[C@@H]1c1ccc(C#N)cc1

1: C1-C2-O4-C5 180°; C2-O4-C5-C6 160°; C9-C10-C11-C12 158°, 0.00
2: C1-C2-O4-C5 178°; C2-O4-C5-C6 84°; C9-C10-C11-C12 -42°, 0.43
3: C1-C2-O4-C5 176°; C2-O4-C5-C6 133°; C9-C10-C11-C12 138°, 0.87
4: C1-C2-O4-C5 -179°; C2-O4-C5-C6 80°; C9-C10-C11-C12 -28°, 1.57

### NC(=O)[C@H](C[N+](=O)[O-])N=O

1: H11-N1-C2-O3 8°; N1-C2-C4-C5 -176°; C2-C4-C5-N6 175°; C4-C5-N6-O7 -12°; C2-C4-N9-O10 -77°; hydrogen bond N1-H···O10 2.28 Å, 0.00
2: H11-N1-C2-O3 170°; N1-C2-C4-C5 163°; C2-C4-C5-N6 -64°; C4-C5-N6-O7 171°; C2-C4-N9-O10 -38°; hydrogen bond N1-H···O10 2.01 Å, 0.65
3: H11-N1-C2-O3 170°; N1-C2-C4-C5 -172°; C2-C4-C5-N6 72°; C4-C5-N6-O7 17°; C2-C4-N9-O10 -72°, 0.90
4: H11-N1-C2-O3 174°; N1-C2-C4-C5 116°; C2-C4-C5-N6 169°; C4-C5-N6-O7 118°; C2-C4-N9-O10 -145°, 1.63
5: H11-N1-C2-O3 177°; N1-C2-C4-C5 111°; C2-C4-C5-N6 -65°; C4-C5-N6-O7 -90°; C2-C4-N9-O10 -153°, 2.57

### O=C(O)ON(C(=O)O)C1CCNCC1

1: O1-C2-O3-H15 1°; O1-C2-O4-N5 0°; C2-O4-N5-C6 -104°; O4-N5-C6-O7 -161°; N5-C6-O8-H16 176°; N5 on C9 equatorial, 0.00
2: O1-C2-O3-H15 1°; O1-C2-O4-N5 -2°; C2-O4-N5-C6 -97°; O4-N5-C6-O7 18°; N5-C6-O8-H16 -174°; N5 on C9 equatorial, 0.84
3: O1-C2-O3-H15 -177°; O1-C2-O4-N5 4°; C2-O4-N5-C6 104°; O4-N5-C6-O7 162°; N5-C6-O8-H16 -175°; N5 on C9 equatorial, 2.12
4: O1-C2-O3-H15 1°; O1-C2-O4-N5 -1°; C2-O4-N5-C6 -106°; O4-N5-C6-O7 -161°; N5-C6-O8-H16 176°; N5 on C9 equatorial, 2.44
5: O1-C2-O3-H15 175°; O1-C2-O4-N5 -7°; C2-O4-N5-C6 -100°; O4-N5-C6-O7 17°; N5-C6-O8-H16 -175°; N5 on C9 equatorial, 2.71